Calculated bond dissociation enthalpies (isolated molecules, 298.15 K, ±0.6 kcal/mol):

NCC(C(N)=O)C1CON(C=O)C1NO:

| bond | radicals formed | bond dissociation enthalpy (kcal/mol) |
| --- | --- | --- |
| N-O | [NH]C1C(C(CN)C(N)=O)CON1C=O + hydroxyl radical ([OH]) | 66.0 |
| C-N | NCC(C(N)=O)C1[CH]N(C=O)OC1 + [NH]O | 66.9 |
| C-N | NCC(C(N)=O)C1CO[N]C1NO + formyl radical ([CH]=O) | 75.4 |
| O-H | NCC(C(N)=O)C1CON(C=O)C1N[O] + hydrogen atom ([H]) | 76.5 |
| C-C | [CH2]N + NC(=O)[CH]C1CON(C=O)C1NO | 80.8 |
| N-H | NCC(C(N)=O)C1CON(C=O)C1[N]O + hydrogen atom ([H]) | 84.3 |
| C-C | NC[CH]C(N)=O + O=CN1OC[CH]C1NO | 88.3 |
| C-C | NC[CH]C1CON(C=O)C1NO + N[C]=O | 89.3 |
| C-N | amino radical ([NH2]) + [CH2]C(C(N)=O)C1CON(C=O)C1NO | 90.6 |
| C-H | NCC(C(N)=O)C1CON(C=O)[C]1NO + hydrogen atom ([H]) | 91.3 |
| C-H | N[CH]C(C(N)=O)C1CON(C=O)C1NO + hydrogen atom ([H]) | 91.8 |
| C-H | NC[C](C(N)=O)C1CON(C=O)C1NO + hydrogen atom ([H]) | 93.6 |
| C-H | NCC(C(N)=O)C1CON([C]=O)C1NO + hydrogen atom ([H]) | 96.7 |
| C-H | NCC(C(N)=O)C1[CH]ON(C=O)C1NO + hydrogen atom ([H]) | 96.7 |
| C-H | NCC([C]1CON(C=O)C1NO)C(N)=O + hydrogen atom ([H]) | 98.2 |
| C-N | NCC([C]=O)C1CON(C=O)C1NO + amino radical ([NH2]) | 102.4 |
| N-H | [NH]CC(C(N)=O)C1CON(C=O)C1NO + hydrogen atom ([H]) | 102.4 |
| N-H | [NH]C(=O)C(CN)C1CON(C=O)C1NO + hydrogen atom ([H]) | 115.1 |

O=C(O)C1CCSC1:

| bond | radicals formed | bond dissociation enthalpy (kcal/mol) |
| --- | --- | --- |
| C-C | O=[C]O + [CH]1CCSC1 | 90.4 |
| C-H | O=C(O)[C]1CCSC1 + hydrogen atom ([H]) | 90.5 |
| C-H | O=C(O)C1[CH]SCC1 + hydrogen atom ([H]) | 90.5 |
| C-H | O=C(O)C1C[CH]SC1 + hydrogen atom ([H]) | 91.7 |
| C-H | O=C(O)C1[CH]CSC1 + hydrogen atom ([H]) | 99.2 |
| C-O | O=[C]C1CCSC1 + hydroxyl radical ([OH]) | 109.4 |
| O-H | [O]C(=O)C1CCSC1 + hydrogen atom ([H]) | 109.6 |

CC(C)(C)c1ncc([N+](=O)[O-])cn1:

| bond | radicals formed | bond dissociation enthalpy (kcal/mol) |
| --- | --- | --- |
| C-N | CC(C)(C)c1nc[c]cn1 + O=[N+][O-] | 71.5 |
| C-C | methyl radical ([CH3]) + C[C](C)c1ncc([N+](=O)[O-])cn1 | 73.8 |
| C-C | tert-butyl radical (C[C](C)C) + O=[N+]([O-])c1cn[c]nc1 | 100.7 |
| C-H | [CH2]C(C)(C)c1ncc([N+](=O)[O-])cn1 + hydrogen atom ([H]) | 102.3 |
| C-H | CC(C)(C)c1n[c]c([N+](=O)[O-])cn1 + hydrogen atom ([H]) | 107.9 |

CC(C)n1ccc(CB(O)O)c1:

| bond | radicals formed | bond dissociation enthalpy (kcal/mol) |
| --- | --- | --- |
| C-N | isopropyl radical (C[CH]C) + OB(O)CC1=C[N]C=C1 | 79.1 |
| C-C | methyl radical ([CH3]) + C[CH]n1ccc(CB(O)O)c1 | 82.6 |
| C-H | CC(C)n1ccc([CH]B(O)O)c1 + hydrogen atom ([H]) | 86.4 |
| C-H | C[C](C)n1ccc(CB(O)O)c1 + hydrogen atom ([H]) | 91.8 |
| C-B | [CH2]c1ccn(C(C)C)c1 + O[B]O | 94.1 |
| C-H | [CH2]C(C)n1ccc(CB(O)O)c1 + hydrogen atom ([H]) | 102.3 |
| C-C | CC(C)n1c[c]cc1 + [CH2]B(O)O | 106.6 |
| O-H | CC(C)n1ccc(CB([O])O)c1 + hydrogen atom ([H]) | 113.4 |
| C-H | CC(C)n1c[c]c(CB(O)O)c1 + hydrogen atom ([H]) | 118.9 |
| C-H | CC(C)n1[c]cc(CB(O)O)c1 + hydrogen atom ([H]) | 119.1 |
| C-H | CC(C)n1[c]c(CB(O)O)cc1 + hydrogen atom ([H]) | 119.4 |
| B-O | CC(C)n1ccc(C[B]O)c1 + hydroxyl radical ([OH]) | 149.9 |

C=COC(C=Cc1ccncc1)OC(F)(F)F:

| bond | radicals formed | bond dissociation enthalpy (kcal/mol) |
| --- | --- | --- |
| C-O | C=C[O] + FC(F)(F)O[CH]C=Cc1ccncc1 | 48.2 |
| C-O | C=CO[CH]C=Cc1ccncc1 + [O]C(F)(F)F | 79.0 |
| C-H | C=CO[C](C=Cc1ccncc1)OC(F)(F)F + hydrogen atom ([H]) | 82.1 |
| C-O | vinyl radical ([CH]=C) + [O]C(C=Cc1ccncc1)OC(F)(F)F | 99.3 |
| C-C | C=CO[CH]OC(F)(F)F + [CH]=Cc1ccncc1 | 101.4 |
| C-O | C=COC([O])C=Cc1ccncc1 + F[C](F)F | 101.7 |
| C-H | C=COC(C=[C]c1ccncc1)OC(F)(F)F + hydrogen atom ([H]) | 104.7 |
| C-H | C=COC(C=Cc1c[c]ncc1)OC(F)(F)F + hydrogen atom ([H]) | 107.6 |
| C-H | C=[C]OC(C=Cc1ccncc1)OC(F)(F)F + hydrogen atom ([H]) | 110.1 |
| C-H | C=COC([C]=Cc1ccncc1)OC(F)(F)F + hydrogen atom ([H]) | 111.8 |
| C-H | [CH]=COC(C=Cc1ccncc1)OC(F)(F)F + hydrogen atom ([H]) | 113.0 |
| C-H | C=COC(C=Cc1[c]cncc1)OC(F)(F)F + hydrogen atom ([H]) | 113.7 |
| C-C | [CH]=CC(OC=C)OC(F)(F)F + [c]1ccncc1 | 116.7 |
| C-F | C=COC(C=Cc1ccncc1)O[C](F)F + fluorine atom ([F]) | 127.4 |

CC(C)(C)c1ccc2cccc(C(C)(C)C)c2c1:

| bond | radicals formed | bond dissociation enthalpy (kcal/mol) |
| --- | --- | --- |
| C-C | C[C](C)c1cccc2ccc(C(C)(C)C)cc12 + methyl radical ([CH3]) | 74.3 |
| C-C | methyl radical ([CH3]) + C[C](C)c1ccc2cccc(C(C)(C)C)c2c1 | 75.4 |
| C-C | CC(C)(C)c1ccc2ccc[c]c2c1 + tert-butyl radical (C[C](C)C) | 93.5 |
| C-C | tert-butyl radical (C[C](C)C) + CC(C)(C)c1cccc2cc[c]cc12 | 99.0 |
| C-H | [CH2]C(C)(C)c1cccc2ccc(C(C)(C)C)cc12 + hydrogen atom ([H]) | 99.4 |
| C-H | [CH2]C(C)(C)c1ccc2cccc(C(C)(C)C)c2c1 + hydrogen atom ([H]) | 102.3 |
| C-H | CC(C)(C)c1[c]c2c(C(C)(C)C)cccc2cc1 + hydrogen atom ([H]) | 106.4 |
| C-H | CC(C)(C)c1ccc2cc[c]c(C(C)(C)C)c2c1 + hydrogen atom ([H]) | 109.8 |
| C-H | CC(C)(C)c1[c]cc2cccc(C(C)(C)C)c2c1 + hydrogen atom ([H]) | 111.5 |
| C-H | CC(C)(C)c1ccc2c[c]cc(C(C)(C)C)c2c1 + hydrogen atom ([H]) | 112.5 |
| C-H | CC(C)(C)c1c[c]c2cccc(C(C)(C)C)c2c1 + hydrogen atom ([H]) | 112.5 |
| C-H | CC(C)(C)c1ccc2[c]ccc(C(C)(C)C)c2c1 + hydrogen atom ([H]) | 113.2 |